Relaxed molecules: calculated positions (Å); atoms in no particular order

atom	x (Å)	y (Å)	z (Å)
C1	-0.603	1.096	0.927
C2	0.782	-1.212	2.595
C3	0.014	0.561	-1.483
H4	1.214	0.240	0.294
C5	-0.724	0.757	2.368
C6	1.567	-2.078	2.287
C7	-1.400	0.278	-1.978
H8	2.054	0.011	-1.994
H9	-0.347	-0.287	4.126
H10	2.257	-2.830	1.991
O11	-1.135	2.123	0.544
H12	0.945	0.037	-3.367
H13	0.878	-1.287	-2.206
H14	-2.138	0.840	-1.410
H15	-0.140	-0.839	0.161
H16	-1.375	1.436	2.903
H17	-1.627	-0.786	-1.890
H18	0.208	1.630	-1.587
C19	0.164	0.197	-0.012
H20	-1.500	0.553	-3.028
C21	1.034	-0.211	-2.310
C22	-0.128	-0.226	3.066

SMILES: C#C/C=C\C(=O)CC(C)C

---

atom	x (Å)	y (Å)	z (Å)
H1	-2.647	-3.239	2.885
H2	-3.660	-2.987	1.589
C3	1.105	0.443	-0.352
C4	3.108	1.832	-1.628
C5	0.335	-1.076	1.458
C6	-1.111	-0.724	-0.420
O7	-1.020	2.745	-2.130
H8	-1.312	-0.281	-1.388
N9	-2.709	-3.117	1.889
O10	-1.194	2.249	0.046
C11	0.788	1.608	-1.075
H12	-2.040	2.687	-0.108
H13	-0.391	-2.410	2.967
H14	3.924	2.332	-2.127
C15	-0.597	-1.934	2.018
N16	2.377	0.041	-0.209
C17	1.804	2.277	-1.752
H18	1.270	-0.885	1.963
H19	1.555	3.148	-2.343
C20	-2.042	-1.592	0.127
H21	-2.956	-1.814	-0.408
C22	-1.801	-2.202	1.360
H23	4.350	0.376	-0.646
C24	0.086	-0.445	0.238
C25	-0.560	2.234	-1.139
C26	3.341	0.732	-0.813

SMILES: Nc1ccc(-c2ncccc2C(=O)O)cc1

---

atom	x (Å)	y (Å)	z (Å)
H1	1.550	0.670	-1.549
H2	-0.996	0.232	1.275
C3	2.071	-1.131	4.460
H4	1.227	-1.659	4.880
C5	-2.179	1.304	-3.276
H6	-1.912	-1.160	-2.776
C7	-0.594	0.838	-1.389
H8	-0.398	-0.230	3.518
H9	-2.185	2.176	-3.934
C10	2.535	-1.548	3.093
H11	-3.587	0.247	-4.525
H12	2.397	0.648	3.202
C13	0.395	-0.117	2.787
H14	-2.911	1.473	-2.484
O15	-2.729	-1.072	-3.276
H16	2.002	-2.347	2.602
H17	-1.895	-0.090	-4.900
C18	1.017	0.298	0.440
H19	0.024	1.141	-3.367
C20	0.728	0.599	-0.845
C21	-0.821	1.109	-2.685
C22	-2.606	0.083	-4.085
H23	2.814	-0.813	5.175
C24	0.056	0.143	1.513
H25	3.591	-1.500	2.882
H26	-1.443	0.806	-0.715
C27	1.791	-0.246	3.280
H28	2.057	0.145	0.701

SMILES: OCC/C=C/C=C\C=C/C1CC1